# Conformers, computed (gas phase, atoms numbered as in the SMILES, hydrogens last, from a machine-learned potential, ±0.4 kJ/mol)

## C#CCC[C@](N)(O)c1ccc(C)cc1

{"conformer": "1", "shape": "C2-C3-C4-C5 -178°; C3-C4-C5-N6 179°; C4-C5-N6-H20 -64°; C4-C5-O7-H22 -179°; C4-C5-C8-C9 -81°", "relative_energy_kj_per_mol": 0.00}
{"conformer": "2", "shape": "C2-C3-C4-C5 57°; C3-C4-C5-N6 47°; C4-C5-N6-H20 -69°; C4-C5-O7-H22 50°; C4-C5-C8-C9 -77°", "relative_energy_kj_per_mol": 0.60}
{"conformer": "3", "shape": "C2-C3-C4-C5 -177°; C3-C4-C5-N6 175°; C4-C5-N6-H20 162°; C4-C5-O7-H22 81°; C4-C5-C8-C9 -65°", "relative_energy_kj_per_mol": 4.01}
{"conformer": "4", "shape": "C2-C3-C4-C5 177°; C3-C4-C5-N6 -61°; C4-C5-N6-H20 -56°; C4-C5-O7-H22 49°; C4-C5-C8-C9 -95°", "relative_energy_kj_per_mol": 4.44}
{"conformer": "5", "shape": "C2-C3-C4-C5 -83°; C3-C4-C5-N6 -64°; C4-C5-N6-H20 -65°; C4-C5-O7-H22 -170°; C4-C5-C8-C9 78°", "relative_energy_kj_per_mol": 4.91}

## C[C@H]1C[C@H](C=O)CN[C@H]1C(=O)O

{"conformer": "1", "shape": "C3-C4-C5-O6 -120°; N8-C9-C10-O11 150°; C9-C10-O12-H25 8°; C1 on C2 equatorial; C5 on C4 axial; C10 on C9 axial; hydrogen bond O12-H···N8 1.94 Å", "relative_energy_kj_per_mol": 0.00}
{"conformer": "2", "shape": "C3-C4-C5-O6 18°; N8-C9-C10-O11 96°; C9-C10-O12-H25 176°; C1 on C2 equatorial; C5 on C4 axial; C10 on C9 axial", "relative_energy_kj_per_mol": 3.72}
{"conformer": "3", "shape": "C3-C4-C5-O6 18°; N8-C9-C10-O11 48°; C9-C10-O12-H25 -178°; C1 on C2 equatorial; C5 on C4 axial; C10 on C9 axial", "relative_energy_kj_per_mol": 3.84}
{"conformer": "4", "shape": "C3-C4-C5-O6 -124°; N8-C9-C10-O11 153°; C9-C10-O12-H25 -177°; C1 on C2 axial; C5 on C4 equatorial; C10 on C9 equatorial", "relative_energy_kj_per_mol": 5.92}
{"conformer": "5", "shape": "C3-C4-C5-O6 -123°; N8-C9-C10-O11 -161°; C9-C10-O12-H25 0°; C1 on C2 axial; C5 on C4 equatorial; C10 on C9 equatorial; hydrogen bond O12-H···N8 2.00 Å", "relative_energy_kj_per_mol": 6.84}

## C[C@H]1C[C@H](C=O)CN[C@@H]1C(=O)O

{"conformer": "1", "shape": "C3-C4-C5-O6 124°; N8-C9-C10-O11 -155°; C9-C10-O12-H25 -6°; C1 on C2 axial; C5 on C4 equatorial; C10 on C9 axial; hydrogen bond O12-H···N8 1.96 Å", "relative_energy_kj_per_mol": 0.00}
{"conformer": "2", "shape": "C3-C4-C5-O6 -122°; N8-C9-C10-O11 -164°; C9-C10-O12-H25 -4°; hydrogen bond O12-H···N8 1.89 Å", "relative_energy_kj_per_mol": 9.05}
{"conformer": "3", "shape": "C3-C4-C5-O6 124°; N8-C9-C10-O11 -84°; C9-C10-O12-H25 -177°; C1 on C2 axial; C5 on C4 equatorial; C10 on C9 axial", "relative_energy_kj_per_mol": 13.15}
{"conformer": "4", "shape": "C3-C4-C5-O6 -121°; N8-C9-C10-O11 6°; C9-C10-O12-H25 -178°", "relative_energy_kj_per_mol": 13.88}
{"conformer": "5", "shape": "C3-C4-C5-O6 -114°; N8-C9-C10-O11 -156°; C9-C10-O12-H25 -5°; hydrogen bond O12-H···N8 1.97 Å", "relative_energy_kj_per_mol": 15.15}